Electron affinities of radicals (calculated, isolated molecules, 298.15 K, from a machine-learned potential, ±0.6 kcal/mol)

radical	anion	electron affinity (kcal/mol)
CC(C)(C)C([NH])Cc1ccccc1	CC(C)(C)C([NH-])Cc1ccccc1	26.7
COC([N]F)C(=O)O	COC([N-]F)C(=O)O	57.7
COC(NF)C([O])=O	COC(NF)C(=O)[O-]	97.3
[CH2]C(=O)OCNC(=O)c1cccc(C(C)C)c1	[CH2-]C(=O)OCNC(=O)c1cccc(C(C)C)c1	52.2
CC(=O)OC[N]C(=O)c1cccc(C(C)C)c1	CC(=O)OC[N-]C(=O)c1cccc(C(C)C)c1	75.2
COC(=O)[CH]C(C)(C)c1nc(C(N)=O)ncc1C#N	COC(=O)[CH-]C(C)(C)c1nc(C(N)=O)ncc1C#N	53.4
COC(=O)CC(C)(C)c1nc(C([NH])=O)ncc1C#N	COC(=O)CC(C)(C)c1nc(C([NH-])=O)ncc1C#N	83.0
[NH]C(=O)CC=NCCc1ccccc1	[NH-]C(=O)CC=NCCc1ccccc1	72.1
NC(=O)[CH]C=NCCc1ccccc1	NC(=O)[CH-]C=NCCc1ccccc1	52.6
[CH2]C(=O)Oc1ccc2nc(C=O)[nH]c2c1	[CH2-]C(=O)Oc1ccc2nc(C=O)[nH]c2c1	57.7
CC(=O)Oc1ccc2c(c1)[N]C(C=O)=N2	CC(=O)Oc1ccc2nc(C=O)[n-]c2c1	86.9